## Isomers of C9H11FO3, computed (isolated molecules, 298.15 K, machine-learned potential, ±2 kJ/mol)

isomer: ΔH relative to the lowest isomer listed (kJ/mol)
- OC(O)(CF)COc1ccccc1: 0
- COCC(O)(O)c1ccc(F)cc1: 3